**Torsional profiles (calculated, gas phase, the rest relaxed at each angle, atoms numbered as in the SMILES, hydrogens last, ±0.4 kJ/mol)**

BrCCc1ccncc1:

| Br1-C2-C3-C4 angle (degrees) | relative energy (kJ/mol) |
| --- | --- |
| 0 | 25.2 |
| 15 | 22.1 |
| 30 | 14.4 |
| 45 | 6.4 |
| 60 | 1.8 |
| 75 | 2.1 |
| 90 | 6.9 |
| 105 | 13.2 |
| 120 | 16.4 |
| 135 | 14.0 |
| 150 | 7.9 |
| 165 | 2.2 |
| 180 | 0.0 |
| 195 | 2.2 |
| 210 | 7.9 |
| 225 | 14.0 |
| 240 | 16.4 |
| 255 | 13.2 |
| 270 | 6.9 |
| 285 | 2.1 |
| 300 | 1.8 |
| 315 | 6.4 |
| 330 | 14.4 |
| 345 | 22.1 |

CN(C)C#CCC=O:

| C5-C6-C7-O8 angle (degrees) | relative energy (kJ/mol) |
| --- | --- |
| 0 | 5.4 |
| 15 | 6.3 |
| 30 | 9.1 |
| 45 | 12.0 |
| 60 | 12.9 |
| 75 | 10.6 |
| 90 | 6.3 |
| 105 | 2.8 |
| 120 | 0.7 |
| 135 | 0.0 |
| 150 | 0.4 |
| 165 | 1.3 |
| 180 | 1.7 |
| 195 | 1.3 |
| 210 | 0.4 |
| 225 | 0.0 |
| 240 | 0.7 |
| 255 | 2.8 |
| 270 | 6.3 |
| 285 | 10.6 |
| 300 | 12.9 |
| 315 | 12.0 |
| 330 | 9.1 |
| 345 | 6.3 |